Computed enthalpies of isomers of C7H10O (gas phase, 298.15 K, machine-learned potential, ±0.18 kcal/mol):

isomer: relative enthalpy (kcal/mol)
- C=CC/C=C\[C@H]1CO1: 0.8
- C=CC/C=C/[C@H]1CO1: 0.0